Calculated electron affinities of radicals (gas phase, 298.15 K, from a machine-learned potential, ±3 kJ/mol)

{"radical": "COC(=O)[CH]C(=O)c1cccc(C(=O)O)c1", "anion": "COC(=O)[CH-]C(=O)c1cccc(C(=O)O)c1", "electron_affinity_kj_per_mol": 302}
{"radical": "COC(=O)CC(=O)c1cccc(C([O])=O)c1", "anion": "COC(=O)CC(=O)c1cccc(C(=O)[O-])c1", "electron_affinity_kj_per_mol": 388}